## Electron affinities of radicals (calculated, gas phase, 298.15 K, from a machine-learned potential, ±0.5 kcal/mol)

| radical | anion | electron affinity (kcal/mol) |
| --- | --- | --- |
| CC(C)(C)c1nc(C[NH])co1 | CC(C)(C)c1nc(C[NH-])co1 | 23.0 |
| CC(C)(C)c1nc(C[O])co1 | CC(C)(C)c1nc(C[O-])co1 | 48.7 |